## Vibrations (calculated, gas phase, harmonic)

### C=CCNC(=O)NB(O)O, C4H9BN2O3

Harmonic vibrations (cm^-1): 7, 65, 78, 103, 144, 167, 286, 298, 361, 374, 391, 449, 498, 526, 581, 666, 670, 761, 776, 816, 884, 924, 950, 975, 1019, 1029, 1063, 1138, 1156, 1170, 1222, 1279, 1316, 1361, 1407, 1450, 1465, 1511, 1542, 1578, 1696, 1735, 3037, 3117, 3146, 3165, 3241, 3613, 3636, 3649, 3886
Zero-point energy: 94.9 kcal/mol
Entropy at 298.15 K (vibrations below 60 cm^-1 counted as 60): 432.5 J/(mol K)
Rotational constants (GHz): 4.421, 0.502, 0.460

### C=CCNC(=O)N[C@H]1CO1, C6H10N2O2

Harmonic vibrations (cm^-1): 40, 51, 66, 100, 128, 164, 272, 337, 362, 390, 447, 471, 569, 626, 638, 730, 783, 807, 869, 912, 942, 944, 980, 1014, 1034, 1106, 1150, 1160, 1171, 1180, 1215, 1291, 1307, 1312, 1336, 1382, 1404, 1461, 1469, 1480, 1529, 1565, 1694, 1776, 3069, 3122, 3125, 3141, 3142, 3168, 3221, 3237, 3594, 3642
Zero-point energy: 103.1 kcal/mol
Entropy at 298.15 K (vibrations below 60 cm^-1 counted as 60): 430.0 J/(mol K)
Rotational constants (GHz): 2.413, 0.719, 0.601

### C=CCNC(=O)NC=C, C6H10N2O

Harmonic vibrations (cm^-1): 40, 48, 90, 129, 144, 175, 282, 346, 379, 417, 432, 510, 517, 679, 694, 742, 771, 845, 906, 937, 945, 986, 1016, 1026, 1044, 1135, 1171, 1227, 1266, 1301, 1313, 1314, 1373, 1426, 1461, 1480, 1516, 1560, 1693, 1708, 1772, 3070, 3128, 3142, 3159, 3166, 3227, 3237, 3266, 3612, 3639
Zero-point energy: 99.3 kcal/mol
Entropy at 298.15 K (vibrations below 60 cm^-1 counted as 60): 416.8 J/(mol K)
Rotational constants (GHz): 5.063, 0.661, 0.642

### C=CCNC(=O)NCC#N, C6H9N3O

Harmonic vibrations (cm^-1): 27, 37, 72, 75, 117, 227, 234, 310, 332, 354, 378, 474, 502, 533, 605, 686, 719, 775, 875, 915, 938, 947, 994, 1028, 1060, 1078, 1174, 1192, 1247, 1301, 1308, 1314, 1375, 1388, 1462, 1462, 1480, 1514, 1563, 1694, 1773, 2293, 3072, 3091, 3128, 3142, 3149, 3166, 3237, 3610, 3618
Zero-point energy: 95.8 kcal/mol
Entropy at 298.15 K (vibrations below 60 cm^-1 counted as 60): 434.3 J/(mol K)
Rotational constants (GHz): 4.551, 0.525, 0.519

### C=CCNC(=O)NCc1ccccc1, C11H14N2O

Harmonic vibrations (cm^-1): 18, 24, 54, 82, 96, 146, 175, 216, 255, 285, 323, 391, 411, 412, 482, 504, 555, 565, 613, 627, 658, 688, 715, 768, 778, 828, 860, 867, 908, 939, 956, 990, 995, 1011, 1017, 1024, 1031, 1050, 1061, 1106, 1132, 1173, 1183, 1200, 1237, 1261, 1295, 1318, 1333, 1346, 1367, 1388, 1412, 1446, 1466, 1486, 1490, 1491, 1532, 1565, 1632, 1653, 1694, 1755, 3018, 3069, 3080, 3136, 3149, 3160, 3166, 3179, 3187, 3195, 3206, 3246, 3584, 3666
Zero-point energy: 147.8 kcal/mol
Entropy at 298.15 K (vibrations below 60 cm^-1 counted as 60): 482.9 J/(mol K)
Rotational constants (GHz): 1.116, 0.446, 0.393